Conformers (computed, gas phase, atoms numbered as in the SMILES, hydrogens last, ±0.4 kJ/mol):

**C[Si](C)(C)NC(=S)NS(C)(=O)=O**

conformer: shape | relative energy (kJ/mol)
- 1: C1-Si2-N5-C6 -63°; Si2-N5-C6-S7 1°; N5-C6-N8-S9 29°; C6-N8-S9-C10 65°; hydrogen bond N5-H···O11 1.97 Å | 0.00
- 2: C1-Si2-N5-C6 -178°; Si2-N5-C6-S7 -2°; N5-C6-N8-S9 163°; C6-N8-S9-C10 73° | 24.37
- 3: C1-Si2-N5-C6 70°; Si2-N5-C6-S7 151°; N5-C6-N8-S9 154°; C6-N8-S9-C10 76° | 27.01

**C[Si](C)(C)NC(=S)Nc1ccncc1**

- 1: C1-Si2-N5-C6 63°; Si2-N5-C6-S7 2°; N5-C6-N8-C9 8°; C6-N8-C9-C10 38° | 0.00
- 2: C1-Si2-N5-C6 -64°; Si2-N5-C6-S7 0°; N5-C6-N8-C9 179°; C6-N8-C9-C10 154° | 10.28
- 3: C1-Si2-N5-C6 -172°; Si2-N5-C6-S7 152°; N5-C6-N8-C9 174°; C6-N8-C9-C10 -29° | 14.03

**C[Si](C)(C)NC(N)=S**

- 1: C1-Si2-N5-C6 63°; Si2-N5-C6-N7 179°; N5-C6-N7-H19 17° | 0.00
- 2: C1-Si2-N5-C6 -66°; Si2-N5-C6-N7 20°; N5-C6-N7-H19 29° | 6.00

**Cc1ccc(NC(=S)NC(C)C)cc1**

- 1: C4-C5-N6-C7 -55°; C5-N6-C7-S8 180°; N6-C7-N9-C10 -177°; C7-N9-C10-C11 -155° | 0.00
- 2: C4-C5-N6-C7 -60°; C5-N6-C7-S8 -180°; N6-C7-N9-C10 177°; C7-N9-C10-C11 152° | 0.47
- 3: C4-C5-N6-C7 -159°; C5-N6-C7-S8 -144°; N6-C7-N9-C10 38°; C7-N9-C10-C11 71° | 13.33
- 4: C4-C5-N6-C7 -53°; C5-N6-C7-S8 1°; N6-C7-N9-C10 -175°; C7-N9-C10-C11 80° | 15.77
- 5: C4-C5-N6-C7 46°; C5-N6-C7-S8 -1°; N6-C7-N9-C10 11°; C7-N9-C10-C11 -169° | 17.18

**Cc1ccc(NC(=S)NC2CCC2)cc1**

- 1: C4-C5-N6-C7 -54°; C5-N6-C7-S8 180°; N6-C7-N9-C10 -177°; C7-N9-C10-C11 83° | 0.00
- 2: C4-C5-N6-C7 -59°; C5-N6-C7-S8 -178°; N6-C7-N9-C10 179°; C7-N9-C10-C11 -83° | 1.00
- 3: C4-C5-N6-C7 61°; C5-N6-C7-S8 175°; N6-C7-N9-C10 -179°; C7-N9-C10-C11 83° | 1.04
- 4: C4-C5-N6-C7 125°; C5-N6-C7-S8 -177°; N6-C7-N9-C10 -178°; C7-N9-C10-C11 -177° | 6.00
- 5: C4-C5-N6-C7 24°; C5-N6-C7-S8 -143°; N6-C7-N9-C10 28°; C7-N9-C10-C11 -137° | 11.41

**Cc1ccc(NC(=S)NCCO)cc1**

- 1: C4-C5-N6-C7 -54°; C5-N6-C7-S8 165°; N6-C7-N9-C10 168°; C7-N9-C10-C11 -88°; N9-C10-C11-O12 50° | 0.00
- 2: C4-C5-N6-C7 120°; C5-N6-C7-S8 -176°; N6-C7-N9-C10 -176°; C7-N9-C10-C11 90°; N9-C10-C11-O12 -53° | 0.45
- 3: C4-C5-N6-C7 132°; C5-N6-C7-S8 178°; N6-C7-N9-C10 -173°; C7-N9-C10-C11 85°; N9-C10-C11-O12 63° | 2.35
- 4: C4-C5-N6-C7 54°; C5-N6-C7-S8 177°; N6-C7-N9-C10 174°; C7-N9-C10-C11 160°; N9-C10-C11-O12 57° | 4.24
- 5: C4-C5-N6-C7 60°; C5-N6-C7-S8 175°; N6-C7-N9-C10 -175°; C7-N9-C10-C11 -159°; N9-C10-C11-O12 -57° | 4.41